Tautomers (computed, isolated molecules, 298.15 K, ±0.03 eV)

tautomer A	tautomer B	ΔH (A to B) (eV)	ΔG (A to B) (eV)
CC(=O)NC1(S(C)(=O)=O)CCN(B(O)O)C1	CC(O)=NC1(S(C)(=O)=O)CCN(B(O)O)C1	0.740	0.752
CC(=O)NC1(S(C)(=O)=O)CCN(B(O)O)C1	C=C(O)NC1(S(C)(=O)=O)CCN(B(O)O)C1	1.156	1.172